**Calculated deprotonation enthalpies of CC(=O)OC(F)COc1ccccc1 (isolated molecules, 298.15 K, from a machine-learned potential, ±2 kJ/mol)**

{"ion_formed": "[CH2-]C(=O)OC(F)COc1ccccc1", "atom": "C", "deprotonation_enthalpy_kj_per_mol": 1502.6}